**Conformers (computed, gas phase, atoms numbered as in the SMILES, hydrogens last, machine-learned potential, ±0.4 kJ/mol)**

**CCSc1c(SCc2nnns2)ccc2ncnnc12**

conformer: shape, relative energy (kJ/mol)
1: C1-C2-S3-C4 160°; C2-S3-C4-C5 -131°; C4-C5-S6-C7 64°; C5-S6-C7-C8 45°; S6-C7-C8-N9 -109°, 0.00
2: C1-C2-S3-C4 -52°; C2-S3-C4-C5 141°; C4-C5-S6-C7 64°; C5-S6-C7-C8 52°; S6-C7-C8-N9 88°, 2.23
3: C1-C2-S3-C4 157°; C2-S3-C4-C5 -148°; C4-C5-S6-C7 105°; C5-S6-C7-C8 -65°; S6-C7-C8-N9 -91°, 3.02
4: C1-C2-S3-C4 -123°; C2-S3-C4-C5 -133°; C4-C5-S6-C7 63°; C5-S6-C7-C8 45°; S6-C7-C8-N9 -109°, 4.18

**C[Si](C)(CNO)c1cccnc1**

1: C1-Si2-C4-N5 170°; Si2-C4-N5-O6 -176°; C4-N5-O6-H22 -125°; C1-Si2-C7-C8 156°, 0.00
2: C1-Si2-C4-N5 174°; Si2-C4-N5-O6 -174°; C4-N5-O6-H22 -124°; C1-Si2-C7-C8 128°, 0.13
3: C1-Si2-C4-N5 47°; Si2-C4-N5-O6 -175°; C4-N5-O6-H22 -123°; C1-Si2-C7-C8 -76°, 0.67
4: C1-Si2-C4-N5 46°; Si2-C4-N5-O6 -174°; C4-N5-O6-H22 -124°; C1-Si2-C7-C8 96°, 2.15
5: C1-Si2-C4-N5 -66°; Si2-C4-N5-O6 -176°; C4-N5-O6-H22 -123°; C1-Si2-C7-C8 -5°, 2.76

**CC#CCC(=O)OC(=O)CBr**

1: C3-C4-C5-O6 -140°; C4-C5-O7-C8 44°; C5-O7-C8-O9 12°; O7-C8-C10-Br11 71°, 0.00
2: C3-C4-C5-O6 145°; C4-C5-O7-C8 -40°; C5-O7-C8-O9 -28°; O7-C8-C10-Br11 -173°, 1.04
3: C3-C4-C5-O6 3°; C4-C5-O7-C8 -162°; C5-O7-C8-O9 -146°; O7-C8-C10-Br11 48°, 1.26
4: C3-C4-C5-O6 122°; C4-C5-O7-C8 167°; C5-O7-C8-O9 145°; O7-C8-C10-Br11 -49°, 2.78
5: C3-C4-C5-O6 144°; C4-C5-O7-C8 -46°; C5-O7-C8-O9 -18°; O7-C8-C10-Br11 74°, 3.95

**CC(C)CNC(=O)C[C@@H]1CO1**

1: C1-C2-C4-N5 175°; C2-C4-N5-C6 -81°; C4-N5-C6-O7 -4°; N5-C6-C8-C9 -53°; C6-C8-C9-C10 141°; hydrogen bond N5-H···O11 2.13 Å, 0.00
2: C1-C2-C4-N5 -173°; C2-C4-N5-C6 85°; C4-N5-C6-O7 6°; N5-C6-C8-C9 64°; C6-C8-C9-C10 18°; hydrogen bond N5-H···O11 2.19 Å, 0.85
3: C1-C2-C4-N5 63°; C2-C4-N5-C6 82°; C4-N5-C6-O7 0°; N5-C6-C8-C9 -44°; C6-C8-C9-C10 143°; hydrogen bond N5-H···O11 2.13 Å, 0.98
4: C1-C2-C4-N5 -176°; C2-C4-N5-C6 -104°; C4-N5-C6-O7 -2°; N5-C6-C8-C9 -52°; C6-C8-C9-C10 143°; hydrogen bond N5-H···O11 2.14 Å, 1.28
5: C1-C2-C4-N5 62°; C2-C4-N5-C6 101°; C4-N5-C6-O7 0°; N5-C6-C8-C9 -48°; C6-C8-C9-C10 141°; hydrogen bond N5-H···O11 2.11 Å, 2.19

**CC(=O)CC(=N)OCN(C)C**

1: C1-C2-C4-C5 72°; C2-C4-C5-N6 85°; C4-C5-O7-C8 177°; C5-O7-C8-N9 -178°; O7-C8-N9-C10 -65°, 0.00
2: C1-C2-C4-C5 45°; C2-C4-C5-N6 -124°; C4-C5-O7-C8 -179°; C5-O7-C8-N9 177°; O7-C8-N9-C10 -65°, 0.03
3: C1-C2-C4-C5 -167°; C2-C4-C5-N6 -4°; C4-C5-O7-C8 180°; C5-O7-C8-N9 -178°; O7-C8-N9-C10 -64°; hydrogen bond N6-H···O3 2.05 Å, 0.41
4: C1-C2-C4-C5 179°; C2-C4-C5-N6 0°; C4-C5-O7-C8 -180°; C5-O7-C8-N9 180°; O7-C8-N9-C10 -65°; hydrogen bond N6-H···O3 2.04 Å, 0.54
5: C1-C2-C4-C5 95°; C2-C4-C5-N6 117°; C4-C5-O7-C8 177°; C5-O7-C8-N9 -175°; O7-C8-N9-C10 -65°, 0.77

**CC(C)(C)[C@@H]1COC(=O)[C@@H]1CO**

1: C1-C2-C5-C6 -62°; C8-C10-C11-O12 64°; C10-C11-O12-H28 -60°; hydrogen bond O12-H···O9 2.09 Å, 0.00
2: C1-C2-C5-C6 177°; C8-C10-C11-O12 -47°; C10-C11-O12-H28 66°; hydrogen bond O12-H···O9 2.19 Å, 3.39
3: C1-C2-C5-C6 -66°; C8-C10-C11-O12 66°; C10-C11-O12-H28 -45°; hydrogen bond O12-H···O9 2.09 Å, 4.52
4: C1-C2-C5-C6 -63°; C8-C10-C11-O12 -56°; C10-C11-O12-H28 84°, 6.37
5: C1-C2-C5-C6 60°; C8-C10-C11-O12 163°; C10-C11-O12-H28 -165°, 12.87